Computed conformers (gas phase, atoms numbered as in the SMILES, hydrogens last, ±0.4 kJ/mol)

**CC(=O)COCOC[C@H]1CO1**

{"conformer": "1", "shape": "C1-C2-C4-O5 -32°; C2-C4-O5-C6 171°; C4-O5-C6-O7 -66°; O5-C6-O7-C8 -65°; C6-O7-C8-C9 136°", "delta_e_kj_per_mol": 0.00}
{"conformer": "2", "shape": "C1-C2-C4-O5 -18°; C2-C4-O5-C6 176°; C4-O5-C6-O7 -65°; O5-C6-O7-C8 -64°; C6-O7-C8-C9 119°", "delta_e_kj_per_mol": 0.14}
{"conformer": "3", "shape": "C1-C2-C4-O5 -177°; C2-C4-O5-C6 122°; C4-O5-C6-O7 -55°; O5-C6-O7-C8 -59°; C6-O7-C8-C9 154°", "delta_e_kj_per_mol": 0.35}
{"conformer": "4", "shape": "C1-C2-C4-O5 -7°; C2-C4-O5-C6 173°; C4-O5-C6-O7 64°; O5-C6-O7-C8 66°; C6-O7-C8-C9 176°", "delta_e_kj_per_mol": 3.73}
{"conformer": "5", "shape": "C1-C2-C4-O5 176°; C2-C4-O5-C6 78°; C4-O5-C6-O7 69°; O5-C6-O7-C8 67°; C6-O7-C8-C9 178°", "delta_e_kj_per_mol": 5.64}

**C=Cc1cc2ccc(C(C)=O)cc2o1**

{"conformer": "1", "shape": "C1-C2-C3-C4 180°; C7-C8-C9-C10 0°", "delta_e_kj_per_mol": 0.00}
{"conformer": "2", "shape": "C1-C2-C3-C4 -180°; C7-C8-C9-C10 180°", "delta_e_kj_per_mol": 0.17}
{"conformer": "3", "shape": "C1-C2-C3-C4 0°; C7-C8-C9-C10 180°", "delta_e_kj_per_mol": 6.81}
{"conformer": "4", "shape": "C1-C2-C3-C4 0°; C7-C8-C9-C10 1°", "delta_e_kj_per_mol": 6.82}

**NC[C@H](N)C(=O)NCOC(F)(F)F**

{"conformer": "1", "shape": "H14-N1-C2-C3 -165°; N1-C2-C3-N4 57°; C2-C3-N4-H19 83°; C2-C3-C5-O6 -37°; C3-C5-N7-C8 -177°; hydrogen bond N7-H···N4 2.12 Å", "delta_e_kj_per_mol": 0.00}
{"conformer": "2", "shape": "H14-N1-C2-C3 -161°; N1-C2-C3-N4 60°; C2-C3-N4-H19 -37°; C2-C3-C5-O6 -34°; C3-C5-N7-C8 172°", "delta_e_kj_per_mol": 3.49}
{"conformer": "3", "shape": "H14-N1-C2-C3 166°; N1-C2-C3-N4 -60°; C2-C3-N4-H19 157°; C2-C3-C5-O6 -74°; C3-C5-N7-C8 -170°", "delta_e_kj_per_mol": 6.59}
{"conformer": "4", "shape": "H14-N1-C2-C3 70°; N1-C2-C3-N4 -163°; C2-C3-N4-H19 -169°; C2-C3-C5-O6 141°; C3-C5-N7-C8 -172°; hydrogen bond N7-H···N1 2.00 Å", "delta_e_kj_per_mol": 12.43}
{"conformer": "5", "shape": "H14-N1-C2-C3 83°; N1-C2-C3-N4 -60°; C2-C3-N4-H19 -45°; C2-C3-C5-O6 -32°; C3-C5-N7-C8 -178°", "delta_e_kj_per_mol": 14.87}

**CO[C@H]1CCO[C@H]([C@H](C/C=N\O)c2nnc[nH]2)CC1**

{"conformer": "1", "shape": "C1-O2-C3-C4 168°; O6-C7-C8-C9 -178°; C7-C8-C9-C10 -56°; C8-C9-C10-N11 124°; C10-N11-O12-H33 176°; hydrogen bond N17-H···O6 2.16 Å", "delta_e_kj_per_mol": 0.00}
{"conformer": "2", "shape": "C1-O2-C3-C4 164°; O6-C7-C8-C9 -177°; C7-C8-C9-C10 171°; C8-C9-C10-N11 -80°; C10-N11-O12-H33 -178°; hydrogen bond N17-H···O6 2.27 Å", "delta_e_kj_per_mol": 1.49}
{"conformer": "3", "shape": "C1-O2-C3-C4 158°; O6-C7-C8-C9 63°; C7-C8-C9-C10 176°; C8-C9-C10-N11 -176°; C10-N11-O12-H33 -180°; hydrogen bond N17-H···O6 2.18 Å", "delta_e_kj_per_mol": 11.61}
{"conformer": "4", "shape": "C1-O2-C3-C4 158°; O6-C7-C8-C9 60°; C7-C8-C9-C10 53°; C8-C9-C10-N11 73°; C10-N11-O12-H33 177°; hydrogen bond N17-H···O6 2.18 Å", "delta_e_kj_per_mol": 13.95}
{"conformer": "5", "shape": "C1-O2-C3-C4 158°; O6-C7-C8-C9 60°; C7-C8-C9-C10 51°; C8-C9-C10-N11 72°; C10-N11-O12-H33 178°; hydrogen bond N17-H···O6 2.16 Å", "delta_e_kj_per_mol": 14.01}